**Geometry (computed, gas phase, Å, at the energy minimum)**

CC(C)c1cccc2ccc(C(N)=O)cc12, C14H15NO

Rotational constants (GHz): 0.814, 0.392, 0.277

31
C14H15NO
H -0.85 3.98 0.26
C -0.02 -1.21 -0.70
H -0.79 -3.80 -0.03
C -0.00 0.74 0.86
C -0.73 1.03 -1.45
C -0.71 2.92 0.08
H 2.43 -2.48 1.37
H 0.37 0.14 1.67
C 0.03 2.56 2.50
O 0.75 1.96 3.27
H 0.82 -3.96 -0.74
H 2.57 -2.18 -0.37
C -0.24 2.07 1.11
C 0.27 -3.60 0.13
C -0.24 0.18 -0.42
H -0.97 -1.23 -3.97
C 0.54 -2.12 0.38
H 0.60 -4.18 0.99
H -1.37 4.06 2.34
C -0.77 -0.82 -2.99
H 0.05 -1.86 1.32
H -1.29 3.05 -1.96
C -0.98 0.51 -2.74
C 2.04 -1.88 0.54
H -1.35 1.17 -3.51
N -0.56 3.74 2.84
H -0.14 -2.72 -2.20
H 2.27 -0.84 0.74
H -0.50 4.00 3.81
C -0.29 -1.67 -1.97
C -0.94 2.41 -1.17

N#CC[C@](N)(C#N)CCCO, C7H11N3O

Rotational constants (GHz): 2.025, 0.729, 0.654

22
C7H11N3O
H 2.08 1.73 0.65
H 0.63 -1.21 -1.90
C -1.03 0.45 1.04
H 2.03 -0.42 -0.07
C 0.25 0.67 0.30
H -0.60 0.73 -1.52
H -1.12 -2.98 -1.38
H 1.31 1.15 2.14
N 0.02 3.95 1.45
C 0.48 -1.64 -0.90
H -2.53 -0.91 -0.67
C 1.13 1.60 1.17
H 1.12 -2.53 -0.86
H -0.32 2.22 -0.89
H 0.99 -1.16 1.14
H -1.21 -2.31 0.25
N -2.02 0.25 1.59
C -0.96 -2.08 -0.78
C 0.99 -0.67 0.16
C 0.52 2.91 1.35
O -1.81 -1.04 -1.28
N 0.06 1.28 -0.99

C=CCC(C)(O)O, C5H10O2

Rotational constants (GHz): 4.630, 1.735, 1.696

17
C5H10O2
H 2.04 2.44 1.66
H 1.77 2.32 -0.17
O -0.69 -1.33 1.06
C -0.27 -0.78 -0.18
H -2.11 -1.19 -1.19
C -0.46 0.73 -0.06
H 1.61 -0.58 0.20
C 0.37 1.31 1.04
H -0.47 -2.26 1.04
H -1.52 0.91 0.12
H -0.88 -2.45 -1.38
H -0.73 -0.93 -2.27
O 1.08 -1.10 -0.42
C 1.45 2.06 0.84
H 0.07 1.06 2.05
C -1.05 -1.37 -1.33
H -0.19 1.18 -1.01

C[S@](=O)[C@H]1O[C@H]1CCO, C5H10O3S

Rotational constants (GHz): 2.188, 1.153, 0.878

19
C5H10O3S
C 0.99 -0.91 0.08
C -1.50 0.86 2.42
O 0.63 1.17 -2.01
C 0.64 0.09 1.10
H 2.03 -1.23 0.11
S -0.63 1.36 0.93
O -1.55 1.04 -0.20
H -2.36 1.52 2.51
C 0.81 -0.19 -2.31
O 0.28 -1.26 1.29
H -0.28 1.28 -1.70
C 0.29 -1.11 -1.22
H 0.32 -0.45 -3.26
H -0.78 -0.96 -1.08
H -1.81 -0.17 2.30
H -0.84 0.98 3.27
H 1.42 0.47 1.76
H 0.44 -2.15 -1.53
H 1.89 -0.34 -2.45

C[S@](=O)[C@H]1O[C@@H]1CCO, C5H10O3S

Rotational constants (GHz): 3.253, 0.734, 0.667

19
C5H10O3S
C -2.00 -0.30 -1.47
C -2.04 0.34 -0.09
H -2.36 1.39 -0.17
H 3.28 -0.21 -0.40
O 1.52 1.16 2.37
H -2.96 -0.13 -1.96
C 3.06 -0.14 0.67
H -1.04 -1.86 -0.88
O 0.14 -0.82 0.44
H 2.61 -1.05 1.05
H -2.79 -0.17 0.51
H 3.97 0.11 1.22
H 0.67 0.59 -1.07
O -1.83 -1.70 -1.41
C -0.73 0.32 0.65
S 1.91 1.21 0.94
H -1.23 0.17 -2.09
H -0.75 0.62 1.70
C 0.57 0.46 -0.00

C[S@](=O)[C@@H]1O[C@H]1CCO, C5H10O3S

Rotational constants (GHz): 3.143, 0.703, 0.643

19
C5H10O3S
H -1.54 -0.38 -2.79
C 0.63 0.41 1.97
H 0.56 2.52 2.36
O 1.73 2.22 0.75
H -0.17 0.24 2.69
H 1.78 1.62 0.00
H 0.76 -1.63 1.14
O 0.98 -0.25 -0.44
C 0.50 -0.61 0.88
S -1.05 -1.93 -1.06
C 0.58 1.86 1.49
H -1.27 -2.03 -3.40
O -2.49 -1.97 -0.72
C -0.41 -0.46 -0.26
H 0.14 -1.04 -2.92
H -1.07 0.40 -0.36
C -0.91 -1.27 -2.72
H -0.33 2.05 0.92
H 1.58 0.25 2.49